## Geometry (calculated, isolated molecules, Å, at the energy minimum)

### CC(C)C[C@H](N)c1cc(C(=O)O)c[nH]1, C10H16N2O2

Rotational constants (GHz): 1.057, 0.372, 0.321

30
CC(C)C[C@H](N)c1cc(C(=O)O)c[nH]1
C 1.6765 1.7704 1.1365
C 1.6489 0.2548 0.9746
C 2.9629 -0.3508 1.4531
C 0.4864 -0.3819 1.7299
C -0.9119 0.0470 1.2788
N -1.8900 -0.7191 2.0627
C -1.1492 -0.2406 -0.1676
C -1.0813 0.5428 -1.2903
C -1.3318 -0.3065 -2.4089
C -1.3722 0.0360 -3.8242
O -1.5857 -0.7342 -4.7306
O -1.1378 1.3516 -4.0430
C -1.5490 -1.5784 -1.9239
N -1.4279 -1.5244 -0.5737
H 2.5495 2.1941 0.6404
H 1.7301 2.0390 2.1941
H 0.7933 2.2459 0.7118
H 1.5283 0.0236 -0.0872
H 3.8075 0.0626 0.9027
H 2.9704 -1.4331 1.3232
H 3.1187 -0.1384 2.5128
H 0.5458 -1.4702 1.6409
H 0.5882 -0.1461 2.7959
H -1.0120 1.1273 1.4189
H -2.8204 -0.3463 1.9207
H -1.6824 -0.6347 3.0495
H -0.8722 1.5978 -1.3236
H -1.1866 1.4650 -4.9998
H -1.7869 -2.4846 -2.4505
H -1.6091 -2.2687 0.0768

### CC(C)C[C@H](c1nn[nH]c1S(N)(=O)=O)c1cccc2ncnnc12, C14H17N7O2S

Rotational constants (GHz): 0.288, 0.208, 0.171

41
CC(C)C[C@H](c1nn[nH]c1S(N)(=O)=O)c1cccc2ncnnc12
C 3.2812 1.1475 0.0846
C 2.9280 0.0036 -0.8615
C 2.3770 0.5500 -2.1741
C 2.0103 -1.0224 -0.1840
C 0.6004 -0.5119 0.1527
C 0.0303 -1.2688 1.3131
N -0.1963 -2.6109 1.2608
N -0.6710 -3.0172 2.4078
N -0.7635 -1.9499 3.1978
C -0.3378 -0.8331 2.5650
S -0.3169 0.7165 3.3646
N -1.8142 1.2905 3.1279
O 0.6615 1.4977 2.6881
O -0.2275 0.4408 4.7638
C -0.4038 -0.5578 -0.9840
C -0.3637 -1.4461 -2.0250
C -1.3499 -1.4451 -3.0472
C -2.3935 -0.5618 -3.0390
C -2.4919 0.3533 -1.9664
N -3.5208 1.2278 -1.8999
C -3.5347 1.9980 -0.8375
N -2.6402 1.9930 0.1832
N -1.6289 1.1731 0.1166
C -1.5113 0.3439 -0.9462
H 3.7045 0.7734 1.0167
H 2.4066 1.7469 0.3397
H 4.0113 1.8117 -0.3780
H 3.8542 -0.5320 -1.0899
H 3.1092 1.2069 -2.6439
H 2.1365 -0.2468 -2.8779
H 1.4707 1.1355 -2.0094
H 2.4803 -1.3170 0.7565
H 1.9498 -1.9340 -0.7794
H 0.6768 0.5234 0.4790
H -1.0662 -2.0383 4.1537
H -2.1898 1.6982 3.9704
H -1.9494 1.8280 2.2792
H 0.4329 -2.1723 -2.0843
H -1.2630 -2.1643 -3.8495
H -3.1494 -0.5436 -3.8098
H -4.3377 2.7137 -0.7345

### CC(C)C[C@H]1C[C@H](CS[C@H]2[C@H]3CCN[C@H](C(F)(F)F)C[C@H]32)ON1, C16H27F3N2OS

Rotational constants (GHz): 0.739, 0.080, 0.078

50
CC(C)C[C@H]1C[C@H](CS[C@H]2[C@H]3CCN[C@H](C(F)(F)F)C[C@H]32)ON1
C 0.3605 1.1662 5.8236
C 0.6774 2.4423 5.0521
C 0.1175 3.6538 5.7866
C 0.1587 2.4183 3.6150
C 0.7371 1.2949 2.7582
C -0.1414 0.0385 2.6995
C -1.0531 0.3264 1.5022
C -1.1495 -0.8149 0.4994
S 0.4215 -1.2377 -0.3021
C 0.3866 -0.0987 -1.6666
C 1.0882 -0.4603 -2.9531
C 1.7549 -1.7968 -3.1804
C 1.4388 -2.3665 -4.5578
N 0.1513 -3.0678 -4.5894
C -1.0954 -2.3405 -4.4398
C -1.4277 -1.4321 -5.6191
F -2.6379 -0.8732 -5.4729
F -0.5541 -0.4358 -5.8068
F -1.4564 -2.1377 -6.7613
C -1.2335 -1.6292 -3.0917
C -0.4103 -0.3764 -2.9276
O -0.5248 1.5131 0.8802
N 0.8189 1.7088 1.3544
H -0.7194 1.0087 5.8756
H 0.7352 1.2338 6.8450
H 0.8080 0.2851 5.3646
H 1.7668 2.5466 5.0037
H -0.9700 3.5878 5.8552
H 0.3640 4.5790 5.2664
H 0.5127 3.7168 6.8006
H -0.9343 2.3542 3.6244
H 0.4126 3.3634 3.1327
H 1.7550 1.0657 3.0819
H 0.4710 -0.8427 2.5051
H -0.7120 -0.1269 3.6098
H -2.0642 0.5853 1.8264
H -1.8613 -0.5726 -0.2894
H -1.4981 -1.7166 1.0063
H 0.4347 0.9377 -1.3654
H 1.5920 0.3688 -3.4335
H 2.8348 -1.6687 -3.0875
H 1.4529 -2.5258 -2.4288
H 1.5215 -1.5734 -5.3093
H 2.1825 -3.1239 -4.8047
H 0.1004 -3.6350 -5.4237
H -1.8850 -3.0952 -4.4783
H -0.9593 -2.3606 -2.3313
H -2.2861 -1.3852 -2.9415
H -0.8375 0.5108 -3.3751
H 1.3558 0.9886 0.8683

### CC(C)C[C@H]1C[C@H](CS[C@H]2[C@H]3CCN[C@H](C(F)(F)F)C[C@@H]32)ON1, C16H27F3N2OS

Rotational constants (GHz): 0.416, 0.098, 0.090

50
CC(C)C[C@H]1C[C@H](CS[C@H]2[C@H]3CCN[C@H](C(F)(F)F)C[C@@H]32)ON1
C 3.0993 1.0976 3.1834
C 4.0828 1.5782 2.1241
C 5.2569 2.3024 2.7706
C 3.4160 2.4974 1.1001
C 2.2313 1.8983 0.3668
C 1.6618 2.7788 -0.7484
C 1.1905 1.7555 -1.7868
C -0.3008 1.7358 -2.0653
S -1.3553 1.6058 -0.6040
C -1.2502 -0.1350 -0.2640
C -2.4948 -0.8838 0.1517
C -3.9528 -0.5364 0.1544
C -4.6670 -1.8305 -0.2626
N -4.1808 -2.3889 -1.5423
C -2.9976 -3.2475 -1.6370
C -2.9971 -4.4246 -0.6693
F -2.0727 -5.3265 -1.0294
F -2.7299 -4.0845 0.5999
F -4.1808 -5.0518 -0.6617
C -1.6266 -2.4971 -1.5883
C -1.9286 -1.0798 -1.2175
O 1.5565 0.4652 -1.2615
N 2.5989 0.6492 -0.3053
H 3.6118 0.4999 3.9371
H 2.3108 0.4837 2.7516
H 2.6354 1.9471 3.6898
H 4.4641 0.7009 1.5949
H 5.9751 2.6417 2.0235
H 5.7800 1.6540 3.4731
H 4.9074 3.1785 3.3210
H 4.1613 2.8123 0.3608
H 3.0798 3.4086 1.6049
H 1.4293 1.6510 1.0636
H 0.8445 3.4039 -0.3932
H 2.4416 3.4187 -1.1628
H 1.7166 1.9008 -2.7374
H -0.5448 0.9105 -2.7356
H -0.5841 2.6659 -2.5596
H -0.3373 -0.4539 0.2193
H -2.2504 -1.6840 0.8423
H -4.3238 -0.2251 1.1330
H -4.1596 0.2594 -0.5610
H -5.7276 -1.6284 -0.4116
H -4.5939 -2.5512 0.5577
H -4.9455 -2.8822 -1.9760
H -3.0827 -3.7324 -2.6105
H -1.1328 -2.5819 -2.5556
H -0.9696 -2.9563 -0.8498
H -2.5031 -0.5518 -1.9676
H 3.4385 0.8327 -0.8593

### CC(C)C[C@H]1C[C@H](CS[C@H]2[C@H]3CCN[C@@H](C(F)(F)F)C[C@H]32)ON1, C16H27F3N2OS

Rotational constants (GHz): 0.775, 0.070, 0.069

50
CC(C)C[C@H]1C[C@H](CS[C@H]2[C@H]3CCN[C@@H](C(F)(F)F)C[C@H]32)ON1
C 1.5694 1.7120 6.5969
C 1.0811 0.9939 5.3450
C 1.4373 -0.4868 5.4118
C 1.6626 1.6691 4.1030
C 1.2035 1.0691 2.7884
C -0.3068 1.1580 2.5156
C -0.3666 1.5583 1.0336
C -1.2640 0.6778 0.1927
S -1.4290 1.1718 -1.5381
C 0.1131 0.5770 -2.1860
C 0.3564 -0.9001 -2.4231
C -0.6672 -1.9673 -2.1227
C -0.8134 -2.9869 -3.2561
N -1.5982 -2.5579 -4.4070
C -1.0573 -1.4617 -5.1882
C -1.8536 -1.3951 -6.4793
F -1.8032 -2.5303 -7.1712
F -1.3955 -0.4253 -7.2846
F -3.1479 -1.1281 -6.2378
C -1.0401 -0.0944 -4.4876
C 0.1698 0.0286 -3.5921
O 0.9829 1.4315 0.5604
N 1.8309 1.7626 1.6581
H 2.6545 1.6282 6.6831
H 1.3164 2.7721 6.5714
H 1.1285 1.2794 7.4946
H -0.0090 1.0833 5.3039
H 1.0671 -0.9285 6.3366
H 1.0118 -1.0503 4.5824
H 2.5209 -0.6192 5.3877
H 1.3865 2.7295 4.1176
H 2.7544 1.6231 4.1512
H 1.5262 0.0309 2.7147
H -0.7797 1.9146 3.1422
H -0.8085 0.2071 2.6967
H -0.6735 2.6043 0.9270
H -2.2745 0.7121 0.6025
H -0.9110 -0.3542 0.2368
H 0.9676 1.1478 -1.8573
H 1.3786 -1.2047 -2.2353
H -1.6429 -1.5157 -1.9268
H -0.3720 -2.4925 -1.2103
H -1.2943 -3.8866 -2.8701
H 0.1738 -3.2859 -3.6167
H -2.5345 -2.3169 -4.1046
H -0.0414 -1.7320 -5.4878
H -1.0186 0.7115 -5.2217
H -1.9650 0.0132 -3.9203
H 1.0751 0.2866 -4.1274
H 1.6994 2.7668 1.7980

### CC(C)C[C@H]1C[C@H](CS[C@H]2[C@@H]3CCN[C@@H](C(F)(F)F)C[C@H]32)ON1, C16H27F3N2OS

Rotational constants (GHz): 0.273, 0.224, 0.156

50
CC(C)C[C@H]1C[C@H](CS[C@H]2[C@@H]3CCN[C@@H](C(F)(F)F)C[C@H]32)ON1
C 4.3014 0.5023 -2.1837
C 3.2584 -0.2933 -1.4087
C 2.1267 -0.7288 -2.3340
C 2.7489 0.5374 -0.2305
C 1.6916 -0.1599 0.6002
C 2.1149 -1.4737 1.2534
C 1.2157 -1.5351 2.4899
C 0.1023 -2.5690 2.4392
S -0.8814 -2.6090 0.9160
C -2.2284 -1.5180 1.3075
C -2.0584 -0.0301 1.1861
C -2.7174 1.1297 1.8628
C -2.7937 2.2039 0.7691
N -3.4753 1.7386 -0.4600
C -2.7903 1.0025 -1.5250
C -1.5229 1.6739 -2.0392
F -1.7206 2.9770 -2.2797
F -1.1325 1.1134 -3.1953
F -0.4812 1.5875 -1.2000
C -2.5236 -0.5111 -1.2340
C -2.9072 -0.7486 0.1937
O 0.6137 -0.2312 2.6093
N 1.2767 0.6789 1.7254
H 5.1201 0.8199 -1.5375
H 4.7208 -0.0882 -2.9980
H 3.8491 1.3964 -2.6168
H 3.7413 -1.1910 -1.0093
H 2.5253 -1.2563 -3.2008
H 1.4215 -1.3945 -1.8360
H 1.5711 0.1390 -2.6946
H 2.3343 1.4760 -0.6083
H 3.5970 0.7953 0.4143
H 0.8001 -0.3377 0.0003
H 3.1671 -1.4277 1.5401
H 1.9691 -2.3316 0.5982
H 1.8064 -1.7227 3.3928
H 0.5403 -3.5630 2.5384
H -0.5755 -2.4212 3.2799
H -2.9100 -1.9115 2.0518
H -1.0785 0.2248 0.8049
H -2.1415 1.5134 2.7066
H -3.7201 0.8693 2.2065
H -3.3736 3.0558 1.1246
H -1.7799 2.5649 0.5725
H -3.9228 2.5344 -0.8873
H -3.4633 1.0662 -2.3813
H -1.4705 -0.7456 -1.3906
H -3.0981 -1.1182 -1.9331
H -3.9684 -0.6432 0.3733
H 2.1211 0.9602 2.2268